# Conformers (calculated, isolated molecules, atoms numbered as in the SMILES, hydrogens last, machine-learned potential, ±0.4 kJ/mol)

## CO[C@@H]1[C@@H](NO)C[C@@H]1SC1CCCCC1

conformer,shape,relative energy (kJ/mol)
1,C1-O2-C3-C4 -178°; C3-C4-N5-O6 44°; C4-N5-O6-H22 126°; C7-C8-S9-C10 75°; C8-S9-C10-C11 73°; S9 on C10 equatorial,0.00
2,C1-O2-C3-C4 -72°; C3-C4-N5-O6 40°; C4-N5-O6-H22 126°; C7-C8-S9-C10 -174°; C8-S9-C10-C11 168°; S9 on C10 equatorial,5.45
3,C1-O2-C3-C4 -74°; C3-C4-N5-O6 64°; C4-N5-O6-H22 -127°; C7-C8-S9-C10 72°; C8-S9-C10-C11 70°; S9 on C10 equatorial,7.90
4,C1-O2-C3-C4 -174°; C3-C4-N5-O6 45°; C4-N5-O6-H22 127°; C7-C8-S9-C10 -48°; C8-S9-C10-C11 108°; S9 on C10 equatorial,9.36
5,C1-O2-C3-C4 -164°; C3-C4-N5-O6 -82°; C4-N5-O6-H22 128°; C7-C8-S9-C10 97°; C8-S9-C10-C11 175°; S9 on C10 equatorial,14.74

## CO[C@@H]1[C@@H](NO)C[C@H]1SC1CCCCC1

conformer,shape,relative energy (kJ/mol)
1,C1-O2-C3-C4 -176°; C3-C4-N5-O6 45°; C4-N5-O6-H22 124°; C7-C8-S9-C10 -84°; C8-S9-C10-C11 72°; S9 on C10 equatorial,0.00
2,C1-O2-C3-C4 -179°; C3-C4-N5-O6 46°; C4-N5-O6-H22 127°; C7-C8-S9-C10 49°; C8-S9-C10-C11 133°; S9 on C10 equatorial,0.89
3,C1-O2-C3-C4 -73°; C3-C4-N5-O6 178°; C4-N5-O6-H22 -124°; C7-C8-S9-C10 174°; C8-S9-C10-C11 -170°; S9 on C10 equatorial,3.52
4,C1-O2-C3-C4 -178°; C3-C4-N5-O6 66°; C4-N5-O6-H22 -125°; C7-C8-S9-C10 -94°; C8-S9-C10-C11 -174°; S9 on C10 equatorial,3.54
5,C1-O2-C3-C4 -75°; C3-C4-N5-O6 180°; C4-N5-O6-H22 -123°; C7-C8-S9-C10 -166°; C8-S9-C10-C11 65°; S9 on C10 equatorial,5.63

## CO[C@@H]1[C@@H](NO)CCC[C@]1(OC(F)(F)F)S[C@@H]1CCNC1

conformer,shape,relative energy (kJ/mol)
1,C1-O2-C3-C4 -69°; C3-C4-N5-O6 -56°; C4-N5-O6-H28 -126°; C9-C10-O11-C12 -73°; C10-O11-C12-F13 39°; O2 on C3 axial; N5 on C4 axial; O11 on C10 axial; S16 on C10 equatorial; hydrogen bond N5-H···O11 2.12 Å,0.00
2,C1-O2-C3-C4 -90°; C3-C4-N5-O6 -176°; C4-N5-O6-H28 122°; C9-C10-O11-C12 168°; C10-O11-C12-F13 49°; O2 on C3 equatorial; N5 on C4 equatorial; O11 on C10 equatorial; S16 on C10 axial,8.51
3,C1-O2-C3-C4 -116°; C3-C4-N5-O6 56°; C4-N5-O6-H28 124°; C9-C10-O11-C12 -154°; C10-O11-C12-F13 -162°; O2 on C3 equatorial; N5 on C4 equatorial; O11 on C10 equatorial; S16 on C10 axial,17.84
4,C1-O2-C3-C4 -95°; C3-C4-N5-O6 -76°; C4-N5-O6-H28 133°; C9-C10-O11-C12 -41°; C10-O11-C12-F13 -164°,21.06
5,C1-O2-C3-C4 -90°; C3-C4-N5-O6 -178°; C4-N5-O6-H28 126°; C9-C10-O11-C12 -44°; C10-O11-C12-F13 -166°,22.20

## CO[C@@H]1[C@@H](NO)CCC[C@]1(OC(F)(F)F)S[C@H]1CCNC1

conformer,shape,relative energy (kJ/mol)
1,C1-O2-C3-C4 -134°; C3-C4-N5-O6 -167°; C4-N5-O6-H28 -125°; C9-C10-O11-C12 30°; C10-O11-C12-F13 52°; O2 on C3 equatorial; N5 on C4 equatorial; O11 on C10 equatorial; S16 on C10 axial,0.00
2,C1-O2-C3-C4 -99°; C3-C4-N5-O6 -170°; C4-N5-O6-H28 -125°; C9-C10-O11-C12 80°; C10-O11-C12-F13 -164°; O2 on C3 equatorial; N5 on C4 equatorial; O11 on C10 equatorial; S16 on C10 axial,20.95
3,C1-O2-C3-C4 -99°; C3-C4-N5-O6 -72°; C4-N5-O6-H28 128°; C9-C10-O11-C12 -170°; C10-O11-C12-F13 88°,26.69
4,C1-O2-C3-C4 -92°; C3-C4-N5-O6 -75°; C4-N5-O6-H28 133°; C9-C10-O11-C12 -42°; C10-O11-C12-F13 77°,28.33

## CO[C@@H]1[C@H](NO)CCC[C@@]1(OC(F)(F)F)S[C@@H]1CCNC1

conformer,shape,relative energy (kJ/mol)
1,C1-O2-C3-C4 -58°; C3-C4-N5-O6 -180°; C4-N5-O6-H28 -128°; C9-C10-O11-C12 75°; C10-O11-C12-F13 -43°; O2 on C3 equatorial; N5 on C4 axial; O11 on C10 axial; S16 on C10 equatorial; hydrogen bond N5-H···O11 2.20 Å,0.00
2,C1-O2-C3-C4 -140°; C3-C4-N5-O6 56°; C4-N5-O6-H28 124°; C9-C10-O11-C12 34°; C10-O11-C12-F13 167°,3.08
3,C1-O2-C3-C4 -57°; C3-C4-N5-O6 -178°; C4-N5-O6-H28 -128°; C9-C10-O11-C12 46°; C10-O11-C12-F13 42°; O2 on C3 equatorial; N5 on C4 axial; O11 on C10 axial; S16 on C10 equatorial; hydrogen bond N5-H···O11 2.29 Å,6.68
4,C1-O2-C3-C4 -57°; C3-C4-N5-O6 178°; C4-N5-O6-H28 -128°; C9-C10-O11-C12 142°; C10-O11-C12-F13 51°; O2 on C3 equatorial; N5 on C4 axial; O11 on C10 axial; S16 on C10 equatorial; hydrogen bond N5-H···O11 2.20 Å,7.40
5,C1-O2-C3-C4 -129°; C3-C4-N5-O6 179°; C4-N5-O6-H28 -124°; C9-C10-O11-C12 69°; C10-O11-C12-F13 -35°,11.71

## CO[C@@H]1[C@@H](C(F)F)CC[C@H]1NS(=O)(=O)c1cccc(C#N)c1

conformer,shape,relative energy (kJ/mol)
1,C1-O2-C3-C4 -164°; C3-C4-C5-F6 59°; C9-C10-N11-S12 -152°; C10-N11-S12-O13 178°; N11-S12-C15-C16 107°,0.00
2,C1-O2-C3-C4 -165°; C3-C4-C5-F6 179°; C9-C10-N11-S12 -159°; C10-N11-S12-O13 -164°; N11-S12-C15-C16 68°,3.08
3,C1-O2-C3-C4 -164°; C3-C4-C5-F6 178°; C9-C10-N11-S12 -159°; C10-N11-S12-O13 -162°; N11-S12-C15-C16 -112°,3.90
4,C1-O2-C3-C4 -170°; C3-C4-C5-F6 64°; C9-C10-N11-S12 -97°; C10-N11-S12-O13 177°; N11-S12-C15-C16 85°,5.14
5,C1-O2-C3-C4 -78°; C3-C4-C5-F6 59°; C9-C10-N11-S12 -105°; C10-N11-S12-O13 55°; N11-S12-C15-C16 121°,5.63